A relaxed molecule, calculated positions (Å). Atoms in the order of the SMILES, hydrogens last

## C#CC1=CCC[C@H]1N(C)C

Double bond: C3=C4
Triple bond: C1#C2

23
C#CC1=CCC[C@H]1N(C)C
C -2.49 -2.15 -0.69
C -1.87 -1.22 -0.22
C -1.15 -0.12 0.30
C -1.22 0.32 1.56
C -0.36 1.52 1.81
C 0.10 1.92 0.39
C -0.15 0.70 -0.52
N 1.09 0.01 -0.87
C 0.92 -0.97 -1.93
C 1.77 -0.59 0.26
H -3.03 -2.97 -1.10
H -1.83 -0.14 2.33
H -0.90 2.33 2.30
H 0.48 1.26 2.46
H -0.50 2.75 0.04
H 1.15 2.22 0.34
H -0.59 1.01 -1.47
H 1.91 -1.29 -2.28
H 0.40 -0.51 -2.77
H 0.36 -1.86 -1.62
H 2.74 -0.97 -0.07
H 1.21 -1.41 0.72
H 1.96 0.17 1.03